## Conformers, calculated (gas phase, atoms numbered as in the SMILES, hydrogens last, machine-learned potential, ±0.004 eV)

### NNC(F)(F)c1cc(CN[C@@]2(Br)NCC[C@H]3[C@@H](S)[C@H](F)[C@@H]32)cnn1

conformer: shape | energy above the lowest (eV)
1: H25-N1-N2-C3 92°; N1-N2-C3-F4 -170°; N2-C3-C6-C7 -85°; C7-C8-C9-N10 32°; C8-C9-N10-C11 86°; N10 on C11 equatorial; Br12 on C11 axial; C17 on C16 equatorial; C19 on C21 equatorial | 0.000
2: H25-N1-N2-C3 -86°; N1-N2-C3-F4 -171°; N2-C3-C6-C7 97°; C7-C8-C9-N10 157°; C8-C9-N10-C11 -87°; N10 on C11 equatorial; Br12 on C11 axial; C17 on C16 equatorial; C19 on C21 equatorial | 0.041
3: H25-N1-N2-C3 87°; N1-N2-C3-F4 -178°; N2-C3-C6-C7 54°; C7-C8-C9-N10 -48°; C8-C9-N10-C11 -77°; N10 on C11 equatorial; Br12 on C11 axial; C17 on C16 equatorial; C19 on C21 equatorial | 0.064
4: H25-N1-N2-C3 81°; N1-N2-C3-F4 -70°; N2-C3-C6-C7 143°; C7-C8-C9-N10 130°; C8-C9-N10-C11 164°; N10 on C11 equatorial; Br12 on C11 axial; C17 on C16 equatorial; C19 on C21 equatorial | 0.069
5: H25-N1-N2-C3 -36°; N1-N2-C3-F4 -69°; N2-C3-C6-C7 145°; C7-C8-C9-N10 41°; C8-C9-N10-C11 80° | 0.083

### C=CCc1nccc(C(=O)OC)n1

1: C1-C2-C3-C4 -119°; C2-C3-C4-N5 104°; C7-C8-C9-O10 1°; C8-C9-O11-C12 -180° | 0.000
2: C1-C2-C3-C4 -123°; C2-C3-C4-N5 119°; C7-C8-C9-O10 0°; C8-C9-O11-C12 180° | 0.000
3: C1-C2-C3-C4 -120°; C2-C3-C4-N5 -70°; C7-C8-C9-O10 -2°; C8-C9-O11-C12 -180° | 0.001
4: C1-C2-C3-C4 117°; C2-C3-C4-N5 75°; C7-C8-C9-O10 1°; C8-C9-O11-C12 180° | 0.001
5: C1-C2-C3-C4 -1°; C2-C3-C4-N5 90°; C7-C8-C9-O10 1°; C8-C9-O11-C12 -180° | 0.030

### CC(=O)NC[C@@H](C)CS

1: C1-C2-N4-C5 -180°; C2-N4-C5-C6 102°; N4-C5-C6-C7 170°; C5-C6-C8-S9 -65°; C6-C8-S9-H22 80° | 0.000
2: C1-C2-N4-C5 177°; C2-N4-C5-C6 102°; N4-C5-C6-C7 -72°; C5-C6-C8-S9 52°; C6-C8-S9-H22 177° | 0.073
3: C1-C2-N4-C5 -179°; C2-N4-C5-C6 78°; N4-C5-C6-C7 63°; C5-C6-C8-S9 -62°; C6-C8-S9-H22 -73° | 0.084
4: C1-C2-N4-C5 -177°; C2-N4-C5-C6 -80°; N4-C5-C6-C7 174°; C5-C6-C8-S9 172°; C6-C8-S9-H22 -65° | 0.093
5: C1-C2-N4-C5 -178°; C2-N4-C5-C6 -82°; N4-C5-C6-C7 173°; C5-C6-C8-S9 171°; C6-C8-S9-H22 71° | 0.100

### CCOC(=O)c1nc(S(=O)(=O)c2cnncn2)no1

1: C1-C2-O3-C4 -178°; C2-O3-C4-O5 0°; O3-C4-C6-N7 5°; N7-C8-S9-O10 60°; C8-S9-C12-C13 128° | 0.000
2: C1-C2-O3-C4 81°; C2-O3-C4-O5 1°; O3-C4-C6-N7 -3°; N7-C8-S9-O10 -61°; C8-S9-C12-C13 -127° | 0.006
3: C1-C2-O3-C4 -179°; C2-O3-C4-O5 0°; O3-C4-C6-N7 -173°; N7-C8-S9-O10 -166°; C8-S9-C12-C13 129° | 0.010
4: C1-C2-O3-C4 84°; C2-O3-C4-O5 1°; O3-C4-C6-N7 -171°; N7-C8-S9-O10 60°; C8-S9-C12-C13 129° | 0.015
5: C1-C2-O3-C4 81°; C2-O3-C4-O5 1°; O3-C4-C6-N7 178°; N7-C8-S9-O10 57°; C8-S9-C12-C13 133° | 0.016

### NNc1ccc2cccc(C(N)=O)c2c1

1: H16-N1-N2-C3 83°; N1-N2-C3-C4 161°; C9-C10-C11-N12 38°; C10-C11-N12-H24 20° | 0.000
2: H16-N1-N2-C3 35°; N1-N2-C3-C4 -162°; C9-C10-C11-N12 -137°; C10-C11-N12-H24 17° | 0.068
3: H16-N1-N2-C3 33°; N1-N2-C3-C4 31°; C9-C10-C11-N12 38°; C10-C11-N12-H24 21° | 0.076
4: H16-N1-N2-C3 92°; N1-N2-C3-C4 31°; C9-C10-C11-N12 38°; C10-C11-N12-H24 174° | 0.084

### COC(=O)[C@@H]1CCC[C@@H](S(=O)(=O)Nc2ccccc2)C1

1: C1-O2-C3-O4 1°; O2-C3-C5-C6 166°; C8-C9-S10-O11 -60°; C9-S10-N13-C14 54°; S10-N13-C14-C15 -145°; C3 on C5 axial; S10 on C9 equatorial | 0.000
2: C1-O2-C3-O4 0°; O2-C3-C5-C6 -54°; C8-C9-S10-O11 -55°; C9-S10-N13-C14 -68°; S10-N13-C14-C15 -58°; C3 on C5 axial; S10 on C9 equatorial | 0.050
3: C1-O2-C3-O4 0°; O2-C3-C5-C6 -67°; C8-C9-S10-O11 180°; C9-S10-N13-C14 68°; S10-N13-C14-C15 50°; C3 on C5 axial; S10 on C9 equatorial | 0.094